Calculated enthalpies of isomers (isolated molecules, 298.15 K)

**C8H9NOS (±0.02 eV)**

isomer: enthalpy above the lowest of these (eV)
CSc1ccncc1C(C)=O: 0.000
C=C[C@H](CC#N)S/C=C/C=O: 1.353
C=CC[C@H](N=O)c1cccs1: 2.698

**C15H22N6OS (±0.014 eV)**

O=C(Nc1nnnc2c1CCNCN2)[C@H]1CSC[C@H]2CCC[C@@H]21: 0.000
O=C(Nc1nnnc2c1CCNCN2)[C@H]1CSC[C@@H]2CCC[C@@H]21: 0.052
O=C(Nc1nnnc2c1CCNCN2)[C@H]1CSC[C@@H]2CCC[C@H]21: 0.064
O=C(Nc1nnnc2c1CCNCN2)[C@H]1CSC[C@H]2CCC[C@H]21: 0.204

**C12H12F3NO (±0.012 eV)**

CC(=O)C/C=N/Cc1ccc(C(F)(F)F)cc1: 0.000
CC(=O)C/C=N\Cc1ccc(C(F)(F)F)cc1: 0.114

**C10H16ClF2N (±0.01 eV)**

C=C[C@H](NC(F)F)[C@H]1CCCC[C@H]1Cl: 0.000
C=C[C@H](NC(F)F)[C@H]1CCCC[C@@H]1Cl: 0.026
C=C[C@H](NC(F)F)[C@@H]1CCCC[C@@H]1Cl: 0.049
C=C[C@H](NC(F)F)[C@@H]1CCCC[C@H]1Cl: 0.067

**C11H10N2O3 (±0.011 eV)**

N#Cc1ccc(CC(=O)O/N=C/CO)cc1: 0.000
N#Cc1ccc(CC(=O)O/N=C\CO)cc1: 0.059

**C14H14 (±0.03 eV)**

Cc1ccc(-c2cccc(C)c2)cc1: 0.000
Cc1ccc(-c2ccc(C)cc2)cc1: 0.003
CCc1ccc(-c2ccccc2)cc1: 0.112
Cc1ccccc1Cc1ccccc1: 0.166
CCc1ccccc1-c1ccccc1: 0.180
Cc1cccc(Cc2ccccc2)c1: 0.191
Cc1ccc(Cc2ccccc2)cc1: 0.198
CC(c1ccccc1)c1ccccc1: 0.277
C=Cc1ccc2cccc(CC)c2c1: 0.457
C=Cc1cccc2ccc(CC)cc12: 0.517
Cc1cccc2ccc(C3CC3)cc12: 0.762
Cc1ccc2cccc(C3CC3)c2c1: 0.789

**C7H14FN (±0.018 eV)**

CCN1CCC(F)CC1: 0.000
CC(C)N1CC[C@H](F)C1: 0.145
CCC1CCN(F)CC1: 1.524
CC(C)[C@H]1CCN(F)C1: 1.684

**C12H17N3O6 (±0.013 eV)**

CCOc1c(NO)cc(/C=N/O)c(O)c1C[C@H](O)C(N)=O: 0.000
CCOc1c(NO)cc(/C=N\O)c(O)c1C[C@H](O)C(N)=O: 0.198